Geometry (calculated, gas phase, Å, at the energy minimum):

27
C11H14OS
H 0.1310 0.3484 -2.0697
C -1.6350 1.5045 1.8556
H 2.3642 -0.9823 0.8061
H -3.5436 2.4883 1.7572
H 1.7526 1.3165 1.6229
S 3.3374 0.4429 -1.3743
H -2.9805 0.0897 0.9671
H -1.1985 -1.3113 -0.0046
C -0.2917 1.8326 2.0285
H 1.4502 -2.4046 -3.8425
H -2.3482 3.3238 2.7503
C 0.4002 -0.1046 0.7592
H 1.3800 -0.1521 -3.2308
C 1.0875 -2.6560 -2.8422
C 1.9268 -0.3293 -1.1684
H 1.9513 -2.8143 -2.1894
H 0.5018 -3.5689 -2.8881
C -2.7243 2.3448 2.4600
H -3.1347 1.8672 3.3504
O 0.2379 -1.6406 -2.3459
C -0.9416 -0.4347 0.5760
C 0.7145 1.0410 1.4857
C 1.5034 -0.9365 0.1433
C 0.8994 -0.3975 -2.2808
H 1.1315 -1.9460 -0.0366
C -1.9433 0.3608 1.1187
H -0.0284 2.7183 2.5923
SMILES: COCC(=S)Cc1ccc(C)cc1

21
C8H10OS2
C -1.5435 -0.7884 -2.4063
H 2.4519 -2.1611 1.8894
C 1.4860 0.1020 1.0638
H -1.7127 -1.6234 -3.0647
H 2.4614 0.2691 1.5265
C 1.4313 -2.1828 1.4979
H -1.1854 0.4954 1.7059
H -1.6625 0.9189 -3.7188
S -1.2712 -1.0481 -0.7361
C -1.5138 0.5400 -2.7198
C -0.8209 1.1814 0.9409
H 1.4627 -2.4342 0.4338
C -1.2686 1.3574 -1.5827
O 0.7858 -0.9432 1.6980
H -1.2053 2.4353 -1.6090
C -1.1214 0.6379 -0.4280
H 1.6454 -0.1402 0.0026
H 0.8577 -2.9352 2.0302
C 0.6655 1.3616 1.1244
S 1.3661 2.8125 1.2865
H -1.3084 2.1451 1.0656
SMILES: COCC(=S)Cc1cccs1

14
C4H8OS
H -0.6517 -0.8676 -2.1192
S 2.2215 0.7587 -1.1814
H -1.6344 0.5121 2.1873
H 1.4806 -0.7055 1.0321
H -1.2512 0.4725 -1.1744
H -0.2070 0.7920 -2.5872
C -0.6693 0.4910 1.6906
H 0.6961 -1.9102 -0.0105
C 0.8103 0.0257 -0.8674
H 0.1268 0.5578 2.4370
H -0.5899 1.3527 1.0212
C -0.3924 0.1272 -1.7502
C 0.6526 -0.8765 0.3399
O -0.5920 -0.7300 0.9821
SMILES: COCC(C)=S